## Calculated tautomeric equilibria (isolated molecules, 298.15 K, ±1.7 to 4 kJ/mol)

tautomer A                            tautomer B                        ΔH (A to B) (kJ/mol)  ΔG (A to B) (kJ/mol)
C=C(S)c1ccncc1                        CC(=S)c1ccncc1                    -12                   -11
C#CCC=C(O)OCS                         C#CCCC(=O)OCS                     -114                  -113
COCC(O)C(O)=CC#N                      COCC(O)C(=O)CC#N                  -10                   -10
COC=C(O)C(O)CC#N                      COCC(O)C(=O)CC#N                  -34                   -30
COCC(O)=C(O)CC#N                      COCC(O)C(=O)CC#N                  -32                   -29
COCC(=O)C(O)CC#N                      COCC(O)C(=O)CC#N                  2                     5
C=CCC1C(O)=NC(=O)C1CC(=O)O            C=CCC1C(=O)NC(=O)C1CC(=O)O        -81                   -79
C=CCC1=C(O)N=C(O)C1C=C(O)O            C=CCC1C(=O)NC(=O)C1CC(=O)O        -245                  -243
C=CCc1c(O)[nH]c(O)c1C=C(O)O           C=CCC1C(=O)NC(=O)C1CC(=O)O        -234                  -230
C=CCC1C(O)=NC(O)=C1CC(=O)O            C=CCC1C(=O)NC(=O)C1CC(=O)O        -142                  -141
CC(C)(C)C(O)C(=O)OC=C(O)O             CC(C)(C)C(O)C(=O)OCC(=O)O         -111                  -107
CC(C)(C)C(O)=C(O)OC=C(O)O             CC(C)(C)C(O)C(=O)OCC(=O)O         -227                  -224
CC(C)(C)C(=O)C(O)OC=C(O)O             CC(C)(C)C(O)C(=O)OCC(=O)O         -154                  -154
CC(C)(C)C(=O)C(O)OCC(=O)O             CC(C)(C)C(O)C(=O)OCC(=O)O         -64                   -65
O=C(N=c1ccc2ccc[nH]c-2c1)C1C=NC=N1    O=C(Nc1ccc2cccnc2c1)c1cnc[nH]1    -195                  -194
O=C(Nc1ccc2cccnc2c1)C1C=NC=N1         O=C(Nc1ccc2cccnc2c1)c1cnc[nH]1    -80                   -80
OC(=Nc1ccc2cccnc2c1)C1C=NC=N1         O=C(Nc1ccc2cccnc2c1)c1cnc[nH]1    -143                  -143
OC(=Nc1ccc2cccnc2c1)c1c[nH]cn1        O=C(Nc1ccc2cccnc2c1)c1cnc[nH]1    -47                   -48
OC(=Cn1nnnc1NC=C1CCNCS1)c1ccnnc1      O=C(Cn1nnnc1N=CC1CCNCS1)c1ccnnc1  -3                    -4
OC(=Cn1nn[nH]c1=NC=C1CCNCS1)c1ccnnc1  O=C(Cn1nnnc1N=CC1CCNCS1)c1ccnnc1  -35                   -37
O=C(Cn1[nH]nnc1=NC=C1CCNCS1)c1ccnnc1  O=C(Cn1nnnc1N=CC1CCNCS1)c1ccnnc1  -104                  -104
OC(=Cn1nnnc1N=CC1CCNCS1)c1ccnnc1      O=C(Cn1nnnc1N=CC1CCNCS1)c1ccnnc1  -9                    -10
C=C(O)NCOc1cccc(C(=O)OC)c1            COC(=O)c1cccc(OCNC(C)=O)c1        -104                  -106
COC(=O)c1cccc(OCN=C(C)O)c1            COC(=O)c1cccc(OCNC(C)=O)c1        -50                   -53